## Tautomers, computed (gas phase, 298.15 K, ±0.5 kcal/mol)

tautomer A: tautomer B; ΔH (A to B) (kcal/mol); ΔG (A to B) (kcal/mol); B at equilibrium (%)
C=C(O)c1ccc(N(C)C)s1: CC(=O)c1ccc(N(C)C)s1; -14.9; -15.6; >99